**Calculated reaction enthalpies from bond strengths (gas phase, 298.15 K, bond dissociation enthalpies in kJ/mol, ±1.9 kJ/mol)**

FCCC1CO1 + hydrogen sulfide, S → mercaptooxirane, SC1CO1 + CCF
Broken: C-C in FCCC1CO1 406.2, S-H in hydrogen sulfide, S 380.5
Formed: C-S in mercaptooxirane, SC1CO1 330.7, C-H in CCF 430.6
ΔH = 786.7 - 761.3 = 25.4 kJ/mol

FCCCC1CCC1 + bromine, BrBr → BrCC1CCC1 + FCCBr
Broken: C-C in FCCCC1CCC1 373.9, Br-Br in bromine, BrBr 192.5
Formed: C-Br in BrCC1CCC1 297.0, C-Br in FCCBr 292.8
ΔH = 566.4 - 589.8 = -23.4 kJ/mol

FCCCS + chloromethane, CCl → CCCF + SCCl
Broken: C-C in FCCCS 353.2, C-Cl in chloromethane, CCl 349.7
Formed: C-C in CCCF 379.6, C-Cl in SCCl 318.0
ΔH = 702.9 - 697.6 = 5.3 kJ/mol

N#CCCB(O)O + hydrogen chloride, Cl → N#CCC(Cl)B(O)O + hydrogen, [H][H]
Broken: C-H in N#CCCB(O)O 400.4, Cl-H in hydrogen chloride, Cl 431.1
Formed: C-Cl in N#CCC(Cl)B(O)O 327.3, H-H in hydrogen, [H][H] 435.4
ΔH = 831.5 - 762.7 = 68.8 kJ/mol

N#CCCC#N + hydrogen sulfide, S → N#CCS + acetonitrile, CC#N
Broken: C-C in N#CCCC#N 309.2, S-H in hydrogen sulfide, S 380.5
Formed: C-S in N#CCS 269.4, C-H in acetonitrile, CC#N 403.1
ΔH = 689.7 - 672.5 = 17.2 kJ/mol

N#CCCCC#N + ammonia, N → N#CCC(N)CC#N + hydrogen, [H][H]
Broken: C-H in N#CCCCC#N 427.6, N-H in ammonia, N 448.6
Formed: C-N in N#CCC(N)CC#N 375.0, H-H in hydrogen, [H][H] 435.4
ΔH = 876.2 - 810.4 = 65.8 kJ/mol